Conformers (calculated, gas phase, atoms numbered as in the SMILES, hydrogens last, machine-learned potential, ±0.004 eV):

COc1ccc(O[C@@H](C)F)cc1NN

{"conformer": "1", "shape": "C1-O2-C3-C4 0°; C5-C6-O7-C8 21°; C6-O7-C8-C9 163°; C11-C12-N13-N14 23°; C12-N13-N14-H26 -83°", "delta_e_ev": 0.000}
{"conformer": "2", "shape": "C1-O2-C3-C4 3°; C5-C6-O7-C8 23°; C6-O7-C8-C9 163°; C11-C12-N13-N14 -24°; C12-N13-N14-H26 149°", "delta_e_ev": 0.042}
{"conformer": "3", "shape": "C1-O2-C3-C4 -2°; C5-C6-O7-C8 -161°; C6-O7-C8-C9 163°; C11-C12-N13-N14 23°; C12-N13-N14-H26 91°", "delta_e_ev": 0.051}
{"conformer": "4", "shape": "C1-O2-C3-C4 0°; C5-C6-O7-C8 -63°; C6-O7-C8-C9 -46°; C11-C12-N13-N14 25°; C12-N13-N14-H26 34°", "delta_e_ev": 0.093}

COc1ccc(OC(F)(F)F)c(N(C)C)c1

{"conformer": "1", "shape": "C1-O2-C3-C4 0°; C5-C6-O7-C8 82°; C6-O7-C8-F9 52°; C6-C12-N13-C14 165°", "delta_e_ev": 0.000}
{"conformer": "2", "shape": "C1-O2-C3-C4 -180°; C5-C6-O7-C8 82°; C6-O7-C8-F9 51°; C6-C12-N13-C14 165°", "delta_e_ev": 0.019}
{"conformer": "3", "shape": "C1-O2-C3-C4 -1°; C5-C6-O7-C8 -17°; C6-O7-C8-F9 69°; C6-C12-N13-C14 65°", "delta_e_ev": 0.074}

COc1ccc(OC(F)(F)F)c(SC)c1

{"conformer": "1", "shape": "C1-O2-C3-C4 -180°; C5-C6-O7-C8 78°; C6-O7-C8-F9 50°; C6-C12-S13-C14 -64°", "delta_e_ev": 0.000}
{"conformer": "2", "shape": "C1-O2-C3-C4 0°; C5-C6-O7-C8 -78°; C6-O7-C8-F9 -50°; C6-C12-S13-C14 65°", "delta_e_ev": 0.011}
{"conformer": "3", "shape": "C1-O2-C3-C4 179°; C5-C6-O7-C8 82°; C6-O7-C8-F9 52°; C6-C12-S13-C14 113°", "delta_e_ev": 0.037}
{"conformer": "4", "shape": "C1-O2-C3-C4 0°; C5-C6-O7-C8 82°; C6-O7-C8-F9 172°; C6-C12-S13-C14 117°", "delta_e_ev": 0.047}
{"conformer": "5", "shape": "C1-O2-C3-C4 0°; C5-C6-O7-C8 8°; C6-O7-C8-F9 177°; C6-C12-S13-C14 -65°", "delta_e_ev": 0.060}